Calculated geometry of CCc1ccc(OC(C)=O)nc1, C9H11NO2 (isolated molecules, Å, at the energy minimum)

Rotational constants (GHz): 2.783, 0.449, 0.429

23
C9H11NO2
C -0.33 3.22 1.93
C -0.47 3.09 0.41
C -0.30 1.67 -0.05
C 0.97 1.08 -0.15
C 1.08 -0.24 -0.55
C -0.09 -0.92 -0.82
O -0.04 -2.23 -1.29
C 0.39 -3.18 -0.42
C 0.34 -4.53 -1.06
O 0.75 -2.94 0.70
N -1.30 -0.41 -0.74
C -1.39 0.87 -0.36
H -0.44 4.25 2.24
H 0.65 2.86 2.26
H -1.09 2.62 2.44
H -1.45 3.45 0.10
H 0.27 3.72 -0.08
H 1.85 1.66 0.07
H 2.04 -0.73 -0.64
H 0.89 -4.51 -2.00
H 0.76 -5.27 -0.39
H -0.69 -4.78 -1.29
H -2.39 1.27 -0.31